# Reaction thermochemistry (computed, isolated molecules, 298.15 K, ±0.8 kcal/mol)

reaction	heat of reaction (kcal/mol)
Cc1c[nH]c2cc(F)ccc12 + O[N+](=O)[O-] (nitric acid) -> Cc1c([N+](=O)[O-])[nH]c2cc(F)ccc12 + O (water)	-30.5
Cc1c[nH]c2cc(F)ccc12 + O[N+](=O)[O-] (nitric acid) -> Cc1c[nH]c2cc(F)cc([N+](=O)[O-])c12 + O (water)	-27.0
Cc1c[nH]c2cc(F)ccc12 + ClCl (chlorine) -> Cc1c[nH]c2cc(F)cc(Cl)c12 + Cl (hydrogen chloride)	-28.7
Cc1c[nH]c2cc(F)ccc12 + ClCl (chlorine) -> Fc1ccc2c(CCl)c[nH]c2c1 + Cl (hydrogen chloride)	-27.7